A relaxed molecule, calculated positions (Å). Atoms in the order of the SMILES, hydrogens last

## C=CCCC(=O)OC(=O)CC(C)(C)C

atom x y z
C1 1.157 0.459 2.582
C2 0.047 -0.190 2.928
C3 -1.234 0.485 3.315
C4 -2.324 0.266 2.261
C5 -1.913 0.915 0.967
O6 -1.602 2.069 0.845
O7 -1.933 0.042 -0.070
C8 -1.420 0.511 -1.304
O9 -2.146 0.517 -2.247
C10 0.050 0.807 -1.302
C11 0.892 -0.383 -1.815
C12 0.598 -1.639 -0.997
C13 0.613 -0.647 -3.291
C14 2.359 0.003 -1.635
H15 1.194 1.542 2.586
H16 2.054 -0.071 2.296
H17 0.035 -1.276 2.906
H18 -1.067 1.556 3.434
H19 -1.591 0.093 4.268
H20 -2.511 -0.793 2.097
H21 -3.252 0.737 2.581
H22 0.206 1.666 -1.956
H23 0.370 1.072 -0.297
H24 0.749 -1.458 0.068
H25 1.262 -2.447 -1.306
H26 -0.429 -1.980 -1.140
H27 -0.429 -0.912 -3.462
H28 0.839 0.234 -3.892
H29 1.237 -1.469 -3.644
H30 2.593 0.167 -0.582
H31 3.006 -0.791 -2.009
H32 2.592 0.916 -2.184